Bond strengths (calculated, isolated molecules, 298.15 K, machine-learned potential, ±0.02 eV)

**COc1ccnc(CO)n1**

bond	radicals formed	bond dissociation enthalpy (eV)
C-O	[CH3] + [O]c1ccnc(CO)n1	3.480
C-H	COc1ccnc([CH]O)n1 + [H]	3.488
C-O	[CH2]c1nccc(OC)n1 + [OH]	3.745
C-H	[CH2]Oc1ccnc(CO)n1 + [H]	4.304
C-C	COc1ccn[c]n1 + [CH2]O	4.353
C-O	C[O] + OCc1n[c]ccn1	4.626
C-H	COc1c[c]nc(CO)n1 + [H]	4.716
O-H	COc1ccnc(C[O])n1 + [H]	4.739
C-H	COc1[c]cnc(CO)n1 + [H]	5.052

**COc1ccnc(Cc2ccccc2)n1**

bond	radicals formed	bond dissociation enthalpy (eV)
C-O	[CH3] + [O]c1ccnc(Cc2ccccc2)n1	3.475
C-H	COc1ccnc([CH]c2ccccc2)n1 + [H]	3.577
C-C	COc1ccn[c]n1 + [CH2]c1ccccc1	3.895
C-C	[CH2]c1nccc(OC)n1 + [c]1ccccc1	4.052
C-H	[CH2]Oc1ccnc(Cc2ccccc2)n1 + [H]	4.296
C-O	C[O] + [c]1ccnc(Cc2ccccc2)n1	4.590
C-H	COc1c[c]nc(Cc2ccccc2)n1 + [H]	4.674
C-H	COc1ccnc(Cc2c[c]ccc2)n1 + [H]	4.876
C-H	COc1ccnc(Cc2cc[c]cc2)n1 + [H]	4.893
C-H	COc1ccnc(Cc2[c]cccc2)n1 + [H]	4.898
C-H	COc1[c]cnc(Cc2ccccc2)n1 + [H]	5.031